Computed bond dissociation enthalpies of Nc1ccc(C(Nc2ccccc2)C(=O)O)cc1 (gas phase, 298.15 K, some bonds left out, from a machine-learned potential, ±0.7 kcal/mol):

bond  radicals formed                                         bond dissociation enthalpy (kcal/mol)
C-H   Nc1ccc(C(Nc2cc[c]cc2)C(=O)O)cc1 + hydrogen atom ([H])   113.7
C-H   Nc1[c]cc(C(Nc2ccccc2)C(=O)O)cc1 + hydrogen atom ([H])   113.2
C-H   Nc1c[c]c(C(Nc2ccccc2)C(=O)O)cc1 + hydrogen atom ([H])   112.9
C-H   Nc1ccc(C(Nc2[c]cccc2)C(=O)O)cc1 + hydrogen atom ([H])   112.8
C-H   Nc1ccc(C(Nc2c[c]ccc2)C(=O)O)cc1 + hydrogen atom ([H])   112.4
C-O   Nc1ccc(C([C]=O)Nc2ccccc2)cc1 + hydroxyl radical ([OH])  110.0
C-N   amino radical ([NH2]) + O=C(O)C(Nc1ccccc1)c1cc[c]cc1    104.5
C-N   [NH]C(C(=O)O)c1ccc(N)cc1 + phenyl radical ([c]1ccccc1)  102.3
N-H   [NH]c1ccc(C(Nc2ccccc2)C(=O)O)cc1 + hydrogen atom ([H])  90.8
N-H   Nc1ccc(C([N]c2ccccc2)C(=O)O)cc1 + hydrogen atom ([H])   88.5
C-C   Nc1cc[c]cc1 + O=C(O)[CH]Nc1ccccc1                       82.4
C-H   Nc1ccc([C](Nc2ccccc2)C(=O)O)cc1 + hydrogen atom ([H])   76.0
C-C   Nc1ccc([CH]Nc2ccccc2)cc1 + O=[C]O                       73.6
C-N   Nc1ccc([CH]C(=O)O)cc1 + [NH]c1ccccc1                    57.4